Vibrations, computed (gas phase, harmonic)

CC(=O)Nc1nnc(C)nc1C(=O)[C@@]12CCC[C@@H]1CCN2, C14H19N5O2:

Frequencies (harmonic, cm-1): 14, 41, 42, 62, 80, 86, 114, 125, 128, 150, 182, 202, 216, 219, 252, 317, 343, 364, 377, 391, 398, 420, 429, 442, 536, 550, 563, 572, 576, 586, 604, 656, 693, 725, 734, 801, 812, 815, 836, 839, 865, 884, 909, 925, 929, 948, 967, 977, 997, 1007, 1034, 1036, 1065, 1066, 1067, 1071, 1087, 1096, 1107, 1139, 1170, 1192, 1214, 1223, 1239, 1263, 1283, 1297, 1308, 1317, 1322, 1331, 1344, 1354, 1357, 1362, 1368, 1398, 1417, 1447, 1459, 1464, 1477, 1480, 1483, 1489, 1490, 1496, 1507, 1516, 1528, 1576, 1597, 1711, 1768, 2975, 3053, 3054, 3056, 3059, 3066, 3070, 3088, 3099, 3102, 3111, 3118, 3121, 3123, 3148, 3166, 3177, 3506, 3533
Zero-point energy: 207.8 kcal/mol
Entropy at 298.15 K (vibrations below 60 cm^-1 counted as 60): 593.8 J/(mol K)
Rotational constants (GHz): 0.499, 0.225, 0.170

CC(=O)Nc1nnc(/C=N/c2nnon2)c(Oc2ccccc2)n1, C13H10N8O3:

Frequencies (harmonic, cm-1): 16, 25, 31, 35, 42, 52, 56, 86, 100, 135, 158, 172, 202, 222, 228, 254, 324, 327, 379, 411, 418, 436, 450, 490, 498, 525, 563, 566, 605, 622, 648, 657, 658, 679, 703, 722, 737, 748, 763, 789, 806, 822, 844, 844, 870, 928, 933, 947, 984, 1007, 1019, 1020, 1033, 1043, 1045, 1060, 1080, 1092, 1095, 1155, 1174, 1180, 1215, 1244, 1293, 1299, 1317, 1321, 1346, 1346, 1395, 1413, 1458, 1475, 1482, 1488, 1491, 1527, 1550, 1572, 1580, 1601, 1645, 1649, 1678, 1776, 3067, 3104, 3142, 3177, 3190, 3197, 3205, 3211, 3217, 3586
Zero-point energy: 149.8 kcal/mol
Entropy at 298.15 K (vibrations below 60 cm^-1 counted as 60): 624.0 J/(mol K)
Rotational constants (GHz): 0.373, 0.134, 0.102

CC(=O)Nc1nnc(CO)c(OCF)c1NN, C8H12FN5O3:

Frequencies (harmonic, cm-1): 36, 50, 54, 68, 78, 90, 113, 148, 152, 187, 195, 240, 246, 278, 298, 305, 366, 380, 403, 420, 454, 496, 532, 552, 575, 588, 624, 668, 712, 726, 770, 816, 824, 834, 860, 953, 967, 1007, 1025, 1033, 1049, 1064, 1077, 1141, 1162, 1187, 1194, 1213, 1273, 1313, 1318, 1325, 1345, 1380, 1414, 1418, 1443, 1446, 1461, 1468, 1484, 1502, 1514, 1532, 1545, 1607, 1644, 1684, 1757, 3070, 3072, 3100, 3137, 3149, 3174, 3184, 3462, 3515, 3541, 3583, 3822
Zero-point energy: 141.4 kcal/mol
Entropy at 298.15 K (vibrations below 60 cm^-1 counted as 60): 554.7 J/(mol K)
Rotational constants (GHz): 0.732, 0.325, 0.239

CC(=O)Nc1nnc(Cl)c(F)n1, C5H4ClFN4O:

Frequencies (harmonic, cm-1): 42, 53, 116, 136, 203, 235, 239, 297, 341, 342, 457, 467, 517, 561, 581, 635, 690, 710, 724, 797, 804, 884, 1024, 1055, 1066, 1119, 1171, 1282, 1305, 1379, 1417, 1431, 1460, 1482, 1555, 1566, 1640, 1781, 3072, 3148, 3182, 3598
Zero-point energy: 63.7 kcal/mol
Entropy at 298.15 K (vibrations below 60 cm^-1 counted as 60): 430.9 J/(mol K)
Rotational constants (GHz): 2.237, 0.410, 0.347